Electron affinities of radicals (calculated, gas phase, 298.15 K, from a machine-learned potential, ±0.5 kcal/mol)

{"radical": "Cc1ncccc1C[NH]", "anion": "Cc1ncccc1C[NH-]", "electron_affinity_kcal_per_mol": 28.2}
{"radical": "Cc1ncccc1[O]", "anion": "Cc1ncccc1[O-]", "electron_affinity_kcal_per_mol": 56.8}